Calculated bond lengths and angles (gas phase, atoms numbered as in the SMILES, hydrogens last)

C=CC[C@@H](C=C)C[C@@H](C=C)B(O)O:

bond: length (Å)
C1=C2: 1.332
C2-C3: 1.495
C3-C4: 1.537
C4-C5: 1.498
C5=C6: 1.332
C4-C7: 1.534
C7-C8: 1.538
C8-C9: 1.499
C9=C10: 1.335
C8-B11: 1.588
B11-O12: 1.364
B11-O13: 1.364

angle: value (degrees)
C1-C2-C3: 124.7
C2-C3-C4: 113.1
C3-C4-C5: 110.7
C3-C4-C7: 109.1
C5-C4-C7: 111.7
C4-C5-C6: 124.9
C4-C7-C8: 115.5
C7-C8-C9: 113.7
C7-C8-B11: 114.1
C9-C8-B11: 111.5
C8-C9-C10: 124.9
C8-B11-O12: 118.9
C8-B11-O13: 122.7
O12-B11-O13: 118.1

C=CC[C@@H](C=C)C[C@@H](C=C)C(C)C:

bond: length (Å)
C1=C2: 1.332
C2-C3: 1.495
C3-C4: 1.537
C4-C5: 1.498
C5=C6: 1.332
C4-C7: 1.532
C7-C8: 1.534
C8-C9: 1.501
C9=C10: 1.333
C8-C11: 1.543
C11-C12: 1.525
C11-C13: 1.524

angle: value (degrees)
C1-C2-C3: 124.7
C2-C3-C4: 113.3
C3-C4-C5: 110.8
C3-C4-C7: 109.2
C5-C4-C7: 110.8
C4-C5-C6: 125.3
C4-C7-C8: 115.6
C7-C8-C9: 108.9
C7-C8-C11: 113.1
C9-C8-C11: 112.5
C8-C9-C10: 124.5
C8-C11-C12: 113.3
C8-C11-C13: 110.9
C12-C11-C13: 110.4

C=CC[C@@H](C=C)C[C@@H](C=C)C(F)(F)F:

bond: length (Å)
C1=C2: 1.331
C2-C3: 1.498
C3-C4: 1.528
C4-C5: 1.504
C5=C6: 1.332
C4-C7: 1.535
C7-C8: 1.534
C8-C9: 1.500
C9=C10: 1.331
C8-C11: 1.515
C11-F12: 1.341
C11-F13: 1.336
C11-F14: 1.339

angle: value (degrees)
C1-C2-C3: 124.8
C2-C3-C4: 113.7
C3-C4-C5: 114.4
C3-C4-C7: 111.8
C5-C4-C7: 107.8
C4-C5-C6: 126.9
C4-C7-C8: 114.3
C7-C8-C9: 112.0
C7-C8-C11: 109.7
C9-C8-C11: 110.1
C8-C9-C10: 123.8
C8-C11-F12: 112.0
C8-C11-F13: 111.8
C8-C11-F14: 111.6

C=CC[C@@H](C=C)C[C@@H](C=C)C1CCC1:

bond: length (Å)
C1=C2: 1.333
C2-C3: 1.497
C3-C4: 1.542
C4-C5: 1.499
C5=C6: 1.332
C4-C7: 1.532
C7-C8: 1.534
C8-C9: 1.500
C9=C10: 1.332
C8-C11: 1.524
C11-C12: 1.551
C12-C13: 1.543
C13-C14: 1.543
C14-C11: 1.545

angle: value (degrees)
C1-C2-C3: 123.7
C2-C3-C4: 113.6
C3-C4-C5: 109.0
C3-C4-C7: 110.9
C5-C4-C7: 110.6
C4-C5-C6: 125.2
C4-C7-C8: 115.5
C7-C8-C9: 109.5
C7-C8-C11: 112.8
C9-C8-C11: 108.8
C8-C9-C10: 124.9
C8-C11-C12: 121.2
C8-C11-C14: 117.7
C12-C11-C14: 87.8

C=CC[C@@H](C=C)C[C@@H](C=C)[C@@H]1CO1:

bond: length (Å)
C1=C2: 1.332
C2-C3: 1.496
C3-C4: 1.538
C4-C5: 1.499
C5=C6: 1.332
C4-C7: 1.533
C7-C8: 1.525
C8-C9: 1.505
C9=C10: 1.332
C8-C11: 1.510
C11-C12: 1.461
C12-O13: 1.431
O13-C11: 1.432

angle: value (degrees)
C1-C2-C3: 125.0
C2-C3-C4: 112.7
C3-C4-C5: 110.0
C3-C4-C7: 110.4
C5-C4-C7: 110.6
C4-C5-C6: 124.7
C4-C7-C8: 113.8
C7-C8-C9: 113.8
C7-C8-C11: 111.3
C9-C8-C11: 107.7
C8-C9-C10: 126.3
C8-C11-C12: 121.5
C8-C11-O13: 117.5
C12-C11-O13: 59.3

C=CC[C@@H](C=C)C[C@H](C=C)[C@H]1CO1:

bond: length (Å)
C1=C2: 1.333
C2-C3: 1.497
C3-C4: 1.540
C4-C5: 1.499
C5=C6: 1.332
C4-C7: 1.530
C7-C8: 1.532
C8-C9: 1.499
C9=C10: 1.332
C8-C11: 1.507
C11-C12: 1.458
C12-O13: 1.434
O13-C11: 1.429

angle: value (degrees)
C1-C2-C3: 123.7
C2-C3-C4: 113.8
C3-C4-C5: 109.3
C3-C4-C7: 111.3
C5-C4-C7: 110.5
C4-C5-C6: 124.7
C4-C7-C8: 113.8
C7-C8-C9: 111.7
C7-C8-C11: 109.3
C9-C8-C11: 110.0
C8-C9-C10: 124.5
C8-C11-C12: 121.7
C8-C11-O13: 115.8
C12-C11-O13: 59.6